# Computed reaction thermochemistry (isolated molecules, 298.15 K, machine-learned potential, ±0.6 kcal/mol)

| reaction | type | ΔH (kcal/mol) | ΔG (kcal/mol) |
| --- | --- | --- | --- |
| CCCC(C)(C)CC + methane (C) -> ethane (CC) + CCCC(C)(C)C | exchange of groups with methane | 1.8 | 0.7 |
| CCCC(C)(C)CC + chlorine (ClCl) -> CCC(C)(C)CCCCl + hydrogen chloride (Cl) | chlorination of a saturated carbon | -29.2 | -28.3 |
| CCCC(C)(C)CC + chlorine (ClCl) -> CCCC(C)(C)CCCl + hydrogen chloride (Cl) | chlorination of a saturated carbon | -28.2 | -28.1 |